# Conformers (computed, gas phase, atoms numbered as in the SMILES, hydrogens last, ±0.4 kJ/mol)

## C[P@](CNO)n1ccnc1

| conformer | shape | relative energy (kJ/mol) |
| --- | --- | --- |
| 1 | C1-P2-C3-N4 -52°; P2-C3-N4-O5 179°; C3-N4-O5-H17 -125°; C1-P2-N6-C7 37° | 0.00 |
| 2 | C1-P2-C3-N4 -54°; P2-C3-N4-O5 -180°; C3-N4-O5-H17 -126°; C1-P2-N6-C7 -151° | 2.16 |
| 3 | C1-P2-C3-N4 80°; P2-C3-N4-O5 176°; C3-N4-O5-H17 126°; C1-P2-N6-C7 50° | 3.41 |
| 4 | C1-P2-C3-N4 179°; P2-C3-N4-O5 -174°; C3-N4-O5-H17 -125°; C1-P2-N6-C7 46° | 3.48 |
| 5 | C1-P2-C3-N4 80°; P2-C3-N4-O5 81°; C3-N4-O5-H17 -122°; C1-P2-N6-C7 49° | 3.90 |

## O=C(Oc1nnns1)c1c([C@H](O)N2CCSC2)cncc1[N+](=O)[O-]

| conformer | shape | relative energy (kJ/mol) |
| --- | --- | --- |
| 1 | O1-C2-O3-C4 -7°; C2-O3-C4-N5 -171°; O1-C2-C9-C10 69°; C9-C10-C11-O12 174°; C10-C11-O12-H26 161° | 0.00 |
| 2 | O1-C2-O3-C4 12°; C2-O3-C4-N5 163°; O1-C2-C9-C10 -113°; C9-C10-C11-O12 168°; C10-C11-O12-H26 160° | 4.16 |
| 3 | O1-C2-O3-C4 9°; C2-O3-C4-N5 -102°; O1-C2-C9-C10 65°; C9-C10-C11-O12 178°; C10-C11-O12-H26 164° | 17.23 |
| 4 | O1-C2-O3-C4 -175°; C2-O3-C4-N5 -2°; O1-C2-C9-C10 68°; C9-C10-C11-O12 -179°; C10-C11-O12-H26 156° | 24.03 |
| 5 | O1-C2-O3-C4 7°; C2-O3-C4-N5 -103°; O1-C2-C9-C10 61°; C9-C10-C11-O12 -148°; C10-C11-O12-H26 -173° | 34.04 |

## NCCOCOCc1ccc(C(F)(F)F)cc1

| conformer | shape | relative energy (kJ/mol) |
| --- | --- | --- |
| 1 | H18-N1-C2-C3 -60°; N1-C2-C3-O4 64°; C2-C3-O4-C5 -171°; C3-O4-C5-O6 -66°; O4-C5-O6-C7 -64° | 0.00 |
| 2 | H18-N1-C2-C3 -163°; N1-C2-C3-O4 177°; C2-C3-O4-C5 -163°; C3-O4-C5-O6 70°; O4-C5-O6-C7 63° | 1.72 |
| 3 | H18-N1-C2-C3 -171°; N1-C2-C3-O4 180°; C2-C3-O4-C5 -179°; C3-O4-C5-O6 -68°; O4-C5-O6-C7 -64° | 6.54 |
| 4 | H18-N1-C2-C3 64°; N1-C2-C3-O4 56°; C2-C3-O4-C5 80°; C3-O4-C5-O6 -71°; O4-C5-O6-C7 -61° | 7.69 |
| 5 | H18-N1-C2-C3 51°; N1-C2-C3-O4 -60°; C2-C3-O4-C5 -89°; C3-O4-C5-O6 -71°; O4-C5-O6-C7 -68° | 7.95 |

## O=C(Nc1ncccn1)N1CCCCC1

| conformer | shape | relative energy (kJ/mol) |
| --- | --- | --- |
| 1 | O1-C2-N3-C4 -122°; C2-N3-C4-N5 -22°; O1-C2-N10-C11 -156° | 0.00 |
| 2 | O1-C2-N3-C4 -118°; C2-N3-C4-N5 160°; O1-C2-N10-C11 -163° | 0.35 |